## Computed vibrations (isolated molecules, harmonic)

### O=C1N[C@@H](C(F)(F)F)[C@@H]1CCl, C5H5ClF3NO

Harmonic vibrations (cm^-1): 54, 65, 87, 116, 162, 206, 252, 346, 367, 380, 478, 518, 539, 590, 677, 708, 736, 770, 818, 922, 963, 1016, 1045, 1116, 1159, 1168, 1188, 1212, 1249, 1287, 1308, 1322, 1356, 1392, 1442, 1484, 1879, 3094, 3098, 3105, 3160, 3629
Zero-point energy: 2.880 eV
Entropy at 298.15 K (vibrations below 60 cm^-1 counted as 60): 427.7 J/(mol K)
Rotational constants (GHz): 1.469, 0.643, 0.540

### O=C1N[C@@H](C(F)(F)F)[C@@H]1Cl, C4H3ClF3NO

Harmonic vibrations (cm^-1): 50, 62, 123, 181, 222, 265, 348, 364, 423, 513, 536, 589, 639, 696, 757, 839, 906, 969, 1030, 1075, 1158, 1182, 1191, 1222, 1259, 1286, 1321, 1384, 1438, 1892, 3107, 3148, 3632
Zero-point energy: 2.096 eV
Entropy at 298.15 K (vibrations below 60 cm^-1 counted as 60): 401.8 J/(mol K)
Rotational constants (GHz): 1.733, 0.827, 0.648

### O=C1N[C@@H](C(F)(F)F)[C@H]1Cl, C4H3ClF3NO

Harmonic vibrations (cm^-1): 47, 77, 133, 170, 232, 262, 359, 374, 448, 505, 532, 598, 636, 678, 773, 803, 905, 961, 1030, 1072, 1156, 1176, 1193, 1224, 1269, 1295, 1337, 1383, 1437, 1891, 3095, 3133, 3632
Zero-point energy: 2.096 eV
Entropy at 298.15 K (vibrations below 60 cm^-1 counted as 60): 397.9 J/(mol K)
Rotational constants (GHz): 1.671, 1.002, 0.740

### O=C1N[C@@H](C(F)(F)F)[C@@H]1c1ccco1, C8H6F3NO2

Harmonic vibrations (cm^-1): 43, 48, 55, 84, 111, 163, 249, 274, 307, 358, 384, 437, 519, 535, 588, 606, 607, 665, 714, 751, 760, 817, 845, 882, 888, 899, 930, 964, 1025, 1033, 1062, 1102, 1151, 1173, 1185, 1189, 1214, 1225, 1271, 1285, 1320, 1330, 1388, 1423, 1438, 1552, 1653, 1880, 3102, 3128, 3261, 3272, 3296, 3632
Zero-point energy: 3.724 eV
Entropy at 298.15 K (vibrations below 60 cm^-1 counted as 60): 458.7 J/(mol K)
Rotational constants (GHz): 1.155, 0.471, 0.395